Proton affinities, calculated (isolated molecules, 298.15 K, from a machine-learned potential, ±2 kJ/mol):

COc1cocc1N:

| ion formed | atom | proton affinity (kJ/mol) |
| --- | --- | --- |
| COc1cocc1[NH3+] | N | 883.5 |
| C[OH+]c1cocc1N | O | 794.7 |

[N-]=[N+]=NC(=O)CCCCC(F)(F)F:

| ion formed | atom | proton affinity (kJ/mol) |
| --- | --- | --- |
| [N-]=[N+]=NC(=[OH+])CCCCC(F)(F)F | O | 825.0 |

CC(C)(C)c1nc(C(N)=O)co1:

| ion formed | atom | proton affinity (kJ/mol) |
| --- | --- | --- |
| CC(C)(C)c1[nH+]c(C(N)=O)co1 | N | 911.7 |
| CC(C)(C)c1nc(C(N)=[OH+])co1 | O | 895.5 |

CC(CS)N[N+](=O)[O-]:

| ion formed | atom | proton affinity (kJ/mol) |
| --- | --- | --- |
| CC(CS)[NH2+][N+](=O)[O-] | N | 800.7 |

NCc1cscc1[N+](=O)[O-]:

| ion formed | atom | proton affinity (kJ/mol) |
| --- | --- | --- |
| [NH3+]Cc1cscc1[N+](=O)[O-] | N | 928.1 |

CC(=O)OC1CCCCC1C(=O)O:

| ion formed | atom | proton affinity (kJ/mol) |
| --- | --- | --- |
| CC(=[OH+])OC1CCCCC1C(=O)O | O | 869.8 |

CCN1CC(CB(O)O)C(S)(C(=O)OC)S1:

| ion formed | atom | proton affinity (kJ/mol) |
| --- | --- | --- |
| CC[NH+]1CC(CB(O)O)C(S)(C(=O)OC)S1 | N | 955.8 |
| CCN1CC(CB(O)O)C(S)(C(=[OH+])OC)S1 | O | 891.0 |
| CCN1CC(CB(O)O)C(S)(C(=O)OC)[SH+]1 | S | 868.3 |
| CCN1CC(CB(O)O)C([SH2+])(C(=O)OC)S1 | S | 848.1 |
| CCN1CC(CB(O)O)C(S)(C(=O)[OH+]C)S1 | O | 783.8 |

CCC1CC(C2CC2)CO1:

| ion formed | atom | proton affinity (kJ/mol) |
| --- | --- | --- |
| CCC1CC(C2CC2)C[OH+]1 | O | 855.4 |